Conformers of O/C=C/C=C\C=C\c1ccco1 (calculated, gas phase, atoms numbered as in the SMILES, hydrogens last, ±0.1 kcal/mol)

{"conformer": "1", "shape": "H13-O1-C2-C3 0°; C2-C3-C4-C5 180°; C4-C5-C6-C7 180°; C6-C7-C8-C9 180°", "energy_above_the_lowest_kcal_per_mol": 0.00}
{"conformer": "2", "shape": "H13-O1-C2-C3 180°; C2-C3-C4-C5 -180°; C4-C5-C6-C7 180°; C6-C7-C8-C9 180°", "energy_above_the_lowest_kcal_per_mol": 1.07}
{"conformer": "3", "shape": "H13-O1-C2-C3 0°; C2-C3-C4-C5 180°; C4-C5-C6-C7 -180°; C6-C7-C8-C9 0°", "energy_above_the_lowest_kcal_per_mol": 1.37}
{"conformer": "4", "shape": "H13-O1-C2-C3 -180°; C2-C3-C4-C5 -180°; C4-C5-C6-C7 -180°; C6-C7-C8-C9 0°", "energy_above_the_lowest_kcal_per_mol": 2.26}
{"conformer": "5", "shape": "H13-O1-C2-C3 2°; C2-C3-C4-C5 40°; C4-C5-C6-C7 -174°; C6-C7-C8-C9 179°", "energy_above_the_lowest_kcal_per_mol": 3.24}